**Calculated proton affinities (isolated molecules, 298.15 K, ±0.5 kcal/mol)**

**COCC(=O)C=CO**

ion formed	atom	proton affinity (kcal/mol)
COCC(=[OH+])C=CO	O	207.6

**Cc1cccc(NO)c1**

ion formed	atom	proton affinity (kcal/mol)
Cc1cccc([NH2+]O)c1	N	209.7

**CCC(=O)NCC#N**

ion formed	atom	proton affinity (kcal/mol)
CCC(=[OH+])NCC#N	O	203.1